Computed electron affinities of radicals (gas phase, 298.15 K, from a machine-learned potential, ±0.6 kcal/mol)

radical: anion | electron affinity (kcal/mol)
CN([NH])C(CC(=O)n1ccnc1)C1CCCC1: CN([NH-])C(CC(=O)n1ccnc1)C1CCCC1 | 21.6
CC(=O)OCC([NH])c1ccc(C)cc1: CC(=O)OCC([NH-])c1ccc(C)cc1 | 31.1
O=C(O)[C](Cc1cccs1)Oc1ccccc1: O=C(O)[C-](Cc1cccs1)Oc1ccccc1 | 45.2
[CH2]C(=O)OCC(N)c1ccc(C)cc1: [CH2-]C(=O)OCC(N)c1ccc(C)cc1 | 46.0
[CH2]C(=O)OC=C=Cc1ccc(F)cc1: [CH2-]C(=O)OC=C=Cc1ccc(F)cc1 | 54.2
COC(=O)[CH]N(C)C(=O)CC(F)(F)F: COC(=O)[CH-]N(C)C(=O)CC(F)(F)F | 54.6
COC(=O)CN(C)C(=O)[CH]C(F)(F)F: COC(=O)CN(C)C(=O)[CH-]C(F)(F)F | 61.5
C=CCc1ccnc([O])c1: C=CCc1ccnc([O-])c1 | 63.1
CN(N)C([CH]C(=O)n1ccnc1)C1CCCC1: CN(N)C([CH-]C(=O)n1ccnc1)C1CCCC1 | 63.6
[C]#CCC(=C)C1CC1: [C-]#CCC(=C)C1CC1 | 68.9
[O]C(=O)C(Cc1cccs1)Oc1ccccc1: O=C([O-])C(Cc1cccs1)Oc1ccccc1 | 92.0